# Bond lengths and angles of CS(=O)(=O)CN(C=O)CS (calculated, gas phase, atoms numbered as in the SMILES, hydrogens last)

bond	length (Å)
C1-S2	1.763
S2=O3	1.437
S2=O4	1.432
S2-C5	1.792
C5-N6	1.433
N6-C7	1.364
C7=O8	1.212
N6-C9	1.446
C9-S10	1.818

angle	value (degrees)
C1-S2-O3	108.4
C1-S2-O4	109.0
C1-S2-C5	104.0
O3-S2-O4	120.2
O3-S2-C5	107.3
O4-S2-C5	106.7
S2-C5-N6	112.9
C5-N6-C7	118.8
C5-N6-C9	119.8
C7-N6-C9	121.3
N6-C7-O8	124.4
N6-C9-S10	114.3